Bond strengths (computed, gas phase, 298.15 K, some bonds left out, from a machine-learned potential, ±0.02 eV):

O=C(OCS)C(O)F:

| bond | radicals formed | bond dissociation enthalpy (eV) |
| --- | --- | --- |
| C-S | [CH2]OC(=O)C(O)F + [SH] | 3.243 |
| S-H | O=C(OC[S])C(O)F + [H] | 3.811 |
| C-C | O=[C]OCS + O[CH]F | 3.931 |
| C-H | O=C(OCS)[C](O)F + [H] | 3.942 |
| C-O | O=C([CH]F)OCS + [OH] | 4.229 |
| C-H | O=C(O[CH]S)C(O)F + [H] | 4.247 |
| C-O | O=[C]C(O)F + [O]CS | 4.375 |
| C-F | O=C([CH]O)OCS + [F] | 4.412 |
| O-H | [O]C(F)C(=O)OCS + [H] | 4.718 |

O=C(OCS)C(O)S:

| bond | radicals formed | bond dissociation enthalpy (eV) |
| --- | --- | --- |
| C-S | O=C([CH]O)OCS + [SH] | 2.542 |
| C-S | [CH2]OC(=O)C(O)S + [SH] | 3.241 |
| C-O | O=C([CH]S)OCS + [OH] | 3.451 |
| C-H | O=C(OCS)[C](O)S + [H] | 3.631 |
| C-C | O=[C]OCS + O[CH]S | 3.714 |
| S-H | O=C(OC[S])C(O)S + [H] | 3.804 |
| S-H | O=C(OCS)C(O)[S] + [H] | 3.837 |
| C-H | O=C(O[CH]S)C(O)S + [H] | 4.229 |
| C-O | O=[C]C(O)S + [O]CS | 4.347 |
| O-H | [O]C(S)C(=O)OCS + [H] | 4.626 |

O=C(OCS)C(O)[N+](=O)[O-]:

| bond | radicals formed | bond dissociation enthalpy (eV) |
| --- | --- | --- |
| C-N | O=C([CH]O)OCS + O=[N+][O-] | 1.850 |
| C-S | [CH2]OC(=O)C(O)[N+](=O)[O-] + [SH] | 3.255 |
| C-C | O=[C]OCS + O=[N+]([O-])[CH]O | 3.313 |
| C-O | [O]C(=O)C(O)[N+](=O)[O-] + [CH2]S | 3.800 |
| S-H | O=C(OC[S])C(O)[N+](=O)[O-] + [H] | 3.813 |
| C-H | O=C(OCS)[C](O)[N+](=O)[O-] + [H] | 3.860 |
| C-O | O=C([CH][N+](=O)[O-])OCS + [OH] | 4.198 |
| C-H | O=C(O[CH]S)C(O)[N+](=O)[O-] + [H] | 4.232 |
| C-O | O=[C]C(O)[N+](=O)[O-] + [O]CS | 4.381 |
| O-H | [O]C(C(=O)OCS)[N+](=O)[O-] + [H] | 4.827 |

O=C(OCS)C(O)c1ccccc1:

| bond | radicals formed | bond dissociation enthalpy (eV) |
| --- | --- | --- |
| C-S | [CH2]OC(=O)C(O)c1ccccc1 + [SH] | 3.249 |
| C-H | O=C(OCS)[C](O)c1ccccc1 + [H] | 3.302 |
| C-C | O=[C]OCS + O[CH]c1ccccc1 | 3.409 |
| C-O | O=C([CH]c1ccccc1)OCS + [OH] | 3.434 |
| C-C | O=C([CH]O)OCS + [c]1ccccc1 | 3.784 |
| S-H | O=C(OC[S])C(O)c1ccccc1 + [H] | 3.810 |
| C-H | O=C(O[CH]S)C(O)c1ccccc1 + [H] | 4.209 |
| C-O | O=[C]C(O)c1ccccc1 + [O]CS | 4.383 |
| O-H | [O]C(C(=O)OCS)c1ccccc1 + [H] | 4.772 |
| C-H | O=C(OCS)C(O)c1c[c]ccc1 + [H] | 4.887 |
| C-H | O=C(OCS)C(O)c1cc[c]cc1 + [H] | 4.898 |
| C-H | O=C(OCS)C(O)c1[c]cccc1 + [H] | 4.901 |

O=C(OC[N+](=O)[O-])C(O)CO:

| bond | radicals formed | bond dissociation enthalpy (eV) |
| --- | --- | --- |
| C-N | [CH2]OC(=O)C(O)CO + O=[N+][O-] | 2.541 |
| C-C | O=C([CH]O)OC[N+](=O)[O-] + [CH2]O | 3.215 |
| C-H | O=C(OC[N+](=O)[O-])[C](O)CO + [H] | 3.710 |
| C-O | [O]C(=O)C(O)CO + [CH2][N+](=O)[O-] | 3.906 |
| C-O | O=C([CH]CO)OC[N+](=O)[O-] + [OH] | 3.956 |
| C-C | O=[C]OC[N+](=O)[O-] + O[CH]CO | 4.032 |
| C-H | O=C(OC[N+](=O)[O-])C(O)[CH]O + [H] | 4.188 |
| C-O | [CH2]C(O)C(=O)OC[N+](=O)[O-] + [OH] | 4.224 |
| C-H | O=C(O[CH][N+](=O)[O-])C(O)CO + [H] | 4.323 |
| C-O | O=[C]C(O)CO + [O]C[N+](=O)[O-] | 4.357 |
| O-H | [O]CC(O)C(=O)OC[N+](=O)[O-] + [H] | 4.696 |
| O-H | [O]C(CO)C(=O)OC[N+](=O)[O-] + [H] | 4.782 |

O=C(OC[N+](=O)[O-])C(O)Cc1ccccc1:

| bond | radicals formed | bond dissociation enthalpy (eV) |
| --- | --- | --- |
| C-N | [CH2]OC(=O)C(O)Cc1ccccc1 + O=[N+][O-] | 2.530 |
| C-C | O=C([CH]O)OC[N+](=O)[O-] + [CH2]c1ccccc1 | 2.780 |
| C-H | O=C(OC[N+](=O)[O-])[C](O)Cc1ccccc1 + [H] | 3.583 |
| C-O | [O]C(=O)C(O)Cc1ccccc1 + [CH2][N+](=O)[O-] | 3.848 |
| C-O | O=C([CH]Cc1ccccc1)OC[N+](=O)[O-] + [OH] | 3.874 |
| C-H | O=C(OC[N+](=O)[O-])C(O)[CH]c1ccccc1 + [H] | 3.945 |
| C-C | O=[C]OC[N+](=O)[O-] + O[CH]Cc1ccccc1 | 4.048 |
| C-H | O=C(O[CH][N+](=O)[O-])C(O)Cc1ccccc1 + [H] | 4.243 |
| C-O | O=[C]C(O)Cc1ccccc1 + [O]C[N+](=O)[O-] | 4.341 |
| C-C | [CH2]C(O)C(=O)OC[N+](=O)[O-] + [c]1ccccc1 | 4.555 |
| O-H | [O]C(Cc1ccccc1)C(=O)OC[N+](=O)[O-] + [H] | 4.772 |
| C-H | O=C(OC[N+](=O)[O-])C(O)Cc1[c]cccc1 + [H] | 4.870 |
| C-H | O=C(OC[N+](=O)[O-])C(O)Cc1c[c]ccc1 + [H] | 4.882 |
| C-H | O=C(OC[N+](=O)[O-])C(O)Cc1cc[c]cc1 + [H] | 4.900 |

O=C(OC[N+](=O)[O-])C(O)Cl:

| bond | radicals formed | bond dissociation enthalpy (eV) |
| --- | --- | --- |
| C-N | [CH2]OC(=O)C(O)Cl + O=[N+][O-] | 2.497 |
| C-Cl | O=C([CH]O)OC[N+](=O)[O-] + [Cl] | 2.937 |
| C-H | O=C(OC[N+](=O)[O-])[C](O)Cl + [H] | 3.726 |
| C-O | O=C([CH]Cl)OC[N+](=O)[O-] + [OH] | 3.877 |
| C-C | O=[C]OC[N+](=O)[O-] + O[CH]Cl | 3.881 |
| C-O | O=[C]C(O)Cl + [O]C[N+](=O)[O-] | 4.314 |
| C-H | O=C(O[CH][N+](=O)[O-])C(O)Cl + [H] | 4.388 |
| O-H | [O]C(Cl)C(=O)OC[N+](=O)[O-] + [H] | 4.865 |

O=C(OC[N+](=O)[O-])C(O)F:

| bond | radicals formed | bond dissociation enthalpy (eV) |
| --- | --- | --- |
| C-N | [CH2]OC(=O)C(O)F + O=[N+][O-] | 2.493 |
| C-H | O=C(OC[N+](=O)[O-])[C](O)F + [H] | 3.898 |
| C-C | O=[C]OC[N+](=O)[O-] + O[CH]F | 3.988 |
| C-O | O=C([CH]F)OC[N+](=O)[O-] + [OH] | 4.179 |
| C-O | O=[C]C(O)F + [O]C[N+](=O)[O-] | 4.291 |
| C-F | O=C([CH]O)OC[N+](=O)[O-] + [F] | 4.360 |
| C-H | O=C(O[CH][N+](=O)[O-])C(O)F + [H] | 4.387 |
| O-H | [O]C(F)C(=O)OC[N+](=O)[O-] + [H] | 4.735 |